Computed enthalpies of isomers of C8H11NSi (gas phase, 298.15 K, machine-learned potential, ±0.2 kcal/mol)

isomer: relative enthalpy (kcal/mol)
N#CC[C@H]1C=C[C@@H]([SiH3])C=C1: 0.0
N#CC[C@H]1C=C[C@H]([SiH3])C=C1: 0.4